Proton affinities of O=C(C[N+](=O)[O-])OCCc1ccccc1, computed (isolated molecules, 298.15 K, ±0.6 kcal/mol)

| ion formed | atom | proton affinity (kcal/mol) |
| --- | --- | --- |
| O=[N+]([O-])CC(=[OH+])OCCc1ccccc1 | O | 200.0 |